Calculated bond lengths and angles (isolated molecules, atoms numbered as in the SMILES, hydrogens last)

F[C@@H]1CO[C@@H]2[C@H](C1)[C@H]1NCC[C@@H]12

bond     length (Å)
F1-C2    1.392
C2-C3    1.516
C3-O4    1.415
O4-C5    1.414
C5-C6    1.578
C6-C7    1.520
C6-C8    1.555
C8-N9    1.450
N9-C10   1.513
C10-C11  1.571
C11-C12  1.513
C7-C2    1.513
C12-C8   1.501
C12-C5   1.542

angle      value (degrees)
F1-C2-C3   108.6
F1-C2-C7   109.2
C3-C2-C7   110.7
C2-C3-O4   109.1
C3-O4-C5   111.7
O4-C5-C6   111.9
O4-C5-C12  112.0
C6-C5-C12  85.3
C5-C6-C7   116.4
C5-C6-C8   84.9
C7-C6-C8   121.5
C6-C7-C2   111.0
C6-C8-N9   134.0
C6-C8-C12  87.6

F[C@@H]1CO[C@@H]2[C@H]3CCN[C@@H]3[C@@H]2C1

bond     length (Å)
F1-C2    1.392
C2-C3    1.517
C3-O4    1.416
O4-C5    1.403
C5-C6    1.548
C6-C7    1.514
C7-C8    1.570
C8-N9    1.511
N9-C10   1.448
C10-C11  1.553
C11-C12  1.526
C12-C2   1.510
C11-C5   1.578
C10-C6   1.504

angle      value (degrees)
F1-C2-C3   107.7
F1-C2-C12  109.5
C3-C2-C12  111.2
C2-C3-O4   110.9
C3-O4-C5   114.1
O4-C5-C6   121.6
O4-C5-C11  118.7
C6-C5-C11  86.3
C5-C6-C7   142.2
C5-C6-C10  86.7
C7-C6-C10  101.8
C6-C7-C8   98.2
C7-C8-N9   108.1
C8-N9-C10  102.6

C[C@@H]1CC[C@@H](C(F)F)C1=O

bond    length (Å)
C1-C2   1.516
C2-C3   1.529
C3-C4   1.534
C4-C5   1.528
C5-C6   1.504
C6-F7   1.362
C6-F8   1.360
C5-C9   1.531
C9=O10  1.206
C9-C2   1.519

angle      value (degrees)
C1-C2-C3   117.0
C1-C2-C9   113.1
C3-C2-C9   103.2
C2-C3-C4   104.3
C3-C4-C5   103.4
C4-C5-C6   116.3
C4-C5-C9   104.6
C6-C5-C9   110.9
C5-C6-F7   110.0
C5-C6-F8   110.2
F7-C6-F8   106.8
C5-C9-O10  124.5
C5-C9-C2   109.0
O10-C9-C2  126.5

N#C[C@@H]1C=CCC[C@@H]1[N+](=O)[O-]

bond    length (Å)
N1#C2   1.156
C2-C3   1.470
C3-C4   1.513
C4=C5   1.333
C5-C6   1.499
C6-C7   1.527
C7-C8   1.510
C8-N9   1.508
N9=O10  1.222
N9-O11  1.217
C8-C3   1.531

angle       value (degrees)
N1-C2-C3    178.8
C2-C3-C4    110.2
C2-C3-C8    111.0
C4-C3-C8    109.4
C3-C4-C5    122.7
C4-C5-C6    124.0
C5-C6-C7    112.4
C6-C7-C8    108.4
C7-C8-N9    112.8
C7-C8-C3    111.6
N9-C8-C3    109.0
C8-N9-O10   115.8
C8-N9-O11   118.5
O10-N9-O11  125.6

N#C[C@@H]1C=CCC[C@H]1[N+](=O)[O-]

bond    length (Å)
N1#C2   1.156
C2-C3   1.469
C3-C4   1.511
C4=C5   1.332
C5-C6   1.500
C6-C7   1.523
C7-C8   1.519
C8-N9   1.517
N9=O10  1.220
N9-O11  1.219
C8-C3   1.529

angle       value (degrees)
N1-C2-C3    178.7
C2-C3-C4    110.6
C2-C3-C8    108.4
C4-C3-C8    112.2
C3-C4-C5    123.0
C4-C5-C6    123.8
C5-C6-C7    111.9
C6-C7-C8    110.9
C7-C8-N9    109.2
C7-C8-C3    111.6
N9-C8-C3    110.1
C8-N9-O10   115.7
C8-N9-O11   119.1
O10-N9-O11  125.2

CC#Cc1cc(S[C@@](F)(CBr)C[P@@](C)CC#N)c([C@@H](N)F)nn1

bond      length (Å)
C1-C2     1.457
C2#C3     1.207
C3-C4     1.428
C4:C5     1.398
C5:C6     1.381
C6-S7     1.774
S7-C8     1.819
C8-F9     1.404
C8-C10    1.523
C10-Br11  1.932
C8-C12    1.516
C12-P13   1.854
P13-C14   1.833
P13-C15   1.867
C15-C16   1.454
C16#N17   1.158
C6:C18    1.401
C18-C19   1.509
C19-N20   1.411
C19-F21   1.409
C18:N22   1.334
N22:N23   1.319
N23:C4    1.342

angle      value (degrees)
C1-C2-C3   178.8
C2-C3-C4   178.5
C3-C4-C5   120.7
C3-C4-N23  117.0
C5-C4-N23  122.4
C4-C5-C6   118.3
C5-C6-S7   119.2
C5-C6-C18  116.5
S7-C6-C18  124.3
C6-S7-C8   101.3
S7-C8-F9   108.3
S7-C8-C10  108.2
S7-C8-C12  114.3
F9-C8-C10  103.1